## Geometry and vibrations of CN[C@@H]1CC[C@H]2CCCC[C@@]21S(=O)(=O)[C@@]12CCC[C@H]1CNCN2, C17H31N3O2S, calculated (isolated molecules, Å, at the energy minimum)

54
CN[C@@H]1CC[C@H]2CCCC[C@@]21S(=O)(=O)[C@@]12CCC[C@H]1CNCN2 C17H31N3O2S
C 1.239 2.694 -2.921
N 1.058 2.498 -1.489
C -0.054 1.595 -1.208
C -1.466 2.210 -1.459
C -2.167 2.332 -0.092
C -1.011 2.236 0.888
C -1.264 2.170 2.383
C 0.084 2.228 3.102
C 1.044 1.154 2.595
C 1.254 1.209 1.075
C -0.061 1.166 0.293
S -0.815 -0.512 0.366
O -1.807 -0.574 -0.683
O -1.256 -0.772 1.716
C 0.507 -1.773 -0.048
C 1.220 -2.188 1.247
C 0.308 -3.255 1.906
C -0.734 -3.661 0.837
C -0.131 -3.117 -0.447
C -0.909 -3.095 -1.754
N -0.313 -2.136 -2.700
C 1.080 -1.891 -2.439
N 1.302 -1.241 -1.128
H 0.335 3.032 -3.444
H 1.550 1.750 -3.369
H 2.027 3.424 -3.090
H 0.878 3.398 -1.060
H 0.109 0.729 -1.842
H -1.339 3.196 -1.912
H -2.045 1.603 -2.150
H -2.875 1.519 0.059
H -2.704 3.273 0.017
H -0.414 3.152 0.739
H -1.880 3.023 2.675
H -1.803 1.263 2.646
H -0.053 2.118 4.179
H 0.529 3.215 2.938
H 2.016 1.269 3.079
H 0.649 0.182 2.890
H 1.733 2.154 0.813
H 1.943 0.435 0.745
H 1.439 -1.364 1.917
H 2.172 -2.631 0.944
H 0.903 -4.111 2.219
H -0.182 -2.847 2.786
H -1.697 -3.194 1.040
H -0.884 -4.738 0.789
H 0.769 -3.718 -0.634
H -0.891 -4.095 -2.195
H -1.947 -2.815 -1.595
H -0.820 -1.264 -2.612
H 1.479 -1.221 -3.200
H 1.613 -2.845 -2.521
H 2.281 -1.167 -0.889

Frequencies (harmonic, cm-1): 43, 54, 71, 107, 115, 127, 145, 158, 168, 183, 205, 207, 214, 226, 246, 274, 287, 294, 300, 311, 322, 339, 345, 366, 376, 403, 417, 428, 454, 479, 505, 516, 527, 558, 575, 603, 613, 641, 673, 724, 733, 774, 781, 802, 815, 830, 833, 857, 863, 887, 916, 917, 922, 936, 954, 958, 976, 980, 991, 1024, 1030, 1035, 1052, 1076, 1078, 1083, 1095, 1107, 1116, 1131, 1140, 1147, 1152, 1162, 1172, 1173, 1176, 1177, 1184, 1199, 1224, 1227, 1232, 1237, 1245, 1257, 1281, 1286, 1288, 1294, 1302, 1318, 1319, 1322, 1328, 1334, 1339, 1353, 1362, 1365, 1368, 1377, 1378, 1385, 1390, 1397, 1418, 1419, 1457, 1469, 1482, 1487, 1490, 1491, 1494, 1499, 1501, 1502, 1507, 1509, 1514, 1516, 1520, 1525, 1531, 2932, 2974, 2980, 2998, 3011, 3033, 3039, 3042, 3043, 3043, 3063, 3064, 3065, 3072, 3073, 3077, 3081, 3100, 3109, 3111, 3113, 3120, 3121, 3124, 3131, 3134, 3141, 3161, 3496, 3535, 3546
Zero-point energy: 304.4 kcal/mol
Entropy at 298.15 K (vibrations below 60 cm^-1 counted as 60): 615.9 J/(mol K)
Rotational constants (GHz): 0.364, 0.257, 0.200